Geometry of C#COB(O)[C@@]12OC[C@@H](C#C)C[C@@H]1C[C@@H](/C(O)=N\c1nn[nH]n1)O2, C13H14BN5O5 (computed, gas phase, Å, at the energy minimum):

Rotational constants (GHz): 0.360, 0.144, 0.116

38
C13H14BN5O5
C -1.604 1.390 1.923
N -1.796 -0.845 3.794
B -0.086 1.120 -2.222
H -1.796 -0.657 1.381
H 0.848 -2.687 -2.182
H 1.118 1.494 0.200
H -4.279 -1.511 5.434
C 0.991 0.416 0.100
H 1.341 -1.069 -2.698
C -0.872 1.478 -4.367
H 5.312 -2.959 -2.263
O -1.304 0.479 -0.266
C -1.163 0.188 1.128
N -2.456 -1.687 4.548
C 4.413 -2.589 -1.838
N -3.722 0.137 4.354
C 2.151 -1.652 -0.784
O -1.220 2.546 1.375
H 0.448 -1.207 1.455
C -0.107 0.181 -0.935
H 2.783 0.372 -1.080
C 1.038 -1.676 -1.833
O -0.173 -1.204 -1.278
H -1.523 3.241 1.974
O 0.616 2.265 -2.227
C 2.325 -0.215 -0.281
C 0.324 -0.130 1.364
N -3.581 -1.079 4.853
H 1.836 -2.298 0.039
C -0.885 2.213 -5.319
H 0.514 2.773 -3.041
H 0.704 0.332 2.271
N -2.246 1.424 3.024
O -0.831 0.701 -3.320
C 3.394 -2.177 -1.342
H -0.943 2.826 -6.182
C -2.584 0.259 3.677
H 3.014 -0.192 0.565